## Computed bonds broken and formed (gas phase, 298.15 K, bond dissociation enthalpies in kcal/mol, from a machine-learned potential, ±0.6 kcal/mol)

FC(F)C1=CC(c2ccc(Cl)cc2)C1 + ClCl -> ClC1=CC(c2ccc(Cl)cc2)C1 + FC(F)Cl; broken C-C in FC(F)C1=CC(c2ccc(Cl)cc2)C1 106.4, Cl-Cl in ClCl 57.8; formed C-Cl in ClC1=CC(c2ccc(Cl)cc2)C1 98.8, C-Cl in FC(F)Cl 86.2; ΔH 164.2 - 185.0 = -20.8 kcal/mol